Calculated geometry (isolated molecules, Å, at the energy minimum)

19
C5H9NO3S
O -2.375 -0.596 1.508
H 1.639 0.761 -2.025
C -1.664 0.200 0.570
O 2.634 -1.728 0.627
C -2.519 0.827 1.571
C 0.477 -0.851 0.198
H 0.530 0.360 -3.352
C 0.627 0.452 -2.273
H 3.565 -1.478 0.692
H -2.024 0.073 -0.447
H 0.184 -1.789 0.666
C 1.946 -0.599 0.413
S 0.251 -1.178 -1.604
H -0.086 1.194 -1.920
H 0.158 1.129 0.531
O 2.451 0.494 0.365
H -2.045 1.290 2.426
N -0.259 0.239 0.767
H -3.492 1.202 1.285
SMILES: CS[C@H](N[C@@H]1CO1)C(=O)O

28
C9H13O5P
C 0.957 2.331 0.749
O -1.886 -1.365 0.262
C 2.098 3.069 0.452
P -2.015 -2.894 -0.141
C 0.277 1.637 -0.250
O 0.528 -2.504 1.190
H -1.331 1.069 1.053
H 2.612 3.603 1.238
H -1.133 -3.557 1.634
C 0.360 -1.093 1.116
H 1.314 -0.597 0.927
O -1.053 -3.300 -1.157
H -1.727 0.991 -0.659
C -0.636 -0.685 0.046
H 0.696 -2.840 0.301
H -0.006 -0.783 2.095
H 0.237 1.174 -2.346
O -3.516 -3.049 -0.573
H 2.262 2.475 -2.876
H 3.461 3.693 -1.085
O -2.003 -3.685 1.224
C 1.901 2.434 -1.858
C -0.937 0.806 0.070
H -4.126 -3.064 0.168
C 2.575 3.120 -0.852
C 0.761 1.700 -1.558
H 0.588 2.295 1.766
H -0.259 -0.978 -0.936
SMILES: O=P(O)(O)O[C@H](CO)Cc1ccccc1

23
C6H14ClOP
H -0.604 -1.836 0.331
O -0.661 1.925 -2.857
Cl -2.642 -0.211 -0.986
C -0.508 0.532 -3.096
C 1.131 -1.502 2.697
H -1.200 -0.570 1.406
H 1.085 -2.559 2.436
H 0.923 1.929 1.129
C -0.887 0.063 -0.620
C 1.015 1.176 1.911
H 0.247 0.434 -3.874
H -0.835 1.122 -0.377
H 0.975 0.063 -1.615
H 0.260 -1.246 3.302
H 2.032 -1.343 3.288
C -0.053 -0.220 -1.855
H 1.900 1.417 2.498
H -1.438 0.106 -3.473
H 0.137 1.222 2.559
C -0.510 -0.777 0.585
H -1.538 2.061 -2.494
H -0.057 -1.293 -2.061
P 1.228 -0.491 1.168
SMILES: CP(C)C[C@H](Cl)CCO

25
C7H7N9O2
C -0.760 0.078 -0.815
H 3.305 1.430 1.873
C 1.568 0.159 0.236
N 2.672 0.915 -0.037
N 1.396 -0.344 1.408
C -1.425 0.691 0.383
C 3.717 0.998 0.965
C -2.688 0.078 0.863
N -1.001 -0.675 -2.971
N 1.182 -0.375 -2.065
N -4.551 -1.043 0.905
H -3.481 -0.874 -0.855
H 0.078 -1.205 2.419
N -4.306 -0.564 2.085
N -1.545 -0.283 -1.817
O -0.945 1.667 0.901
O 0.175 -1.057 1.475
N -3.537 -0.658 0.129
H 4.504 1.644 0.589
N -3.153 0.145 2.093
C 0.320 -0.649 -3.056
H 4.128 0.017 1.214
H 0.738 -0.906 -4.018
C 0.641 -0.038 -0.908
H 2.969 0.850 -0.997
SMILES: CN/C(=N/O)c1ncnnc1C(=O)c1nnn[nH]1

45
C14H26F2OSSi
C 1.194 1.573 0.567
H 0.776 -2.133 1.681
H 0.171 0.946 -1.251
H -1.576 -2.684 0.623
C 1.159 -1.762 0.731
C -1.836 2.114 0.922
C -0.160 3.836 -0.958
C 1.491 0.989 1.947
H 3.025 -1.071 -0.081
C -0.331 -1.836 -0.875
H -0.393 3.189 -1.805
C -0.300 -1.477 -2.335
C 0.211 4.080 2.060
C -1.697 -2.346 -0.409
H 3.189 -2.243 1.214
H 0.812 4.297 -1.146
H 1.743 0.222 -1.050
H -2.392 -1.503 -0.388
F -1.364 -0.697 -2.674
H -0.914 -4.449 -2.054
H -1.875 1.543 1.852
C -2.349 -3.460 -1.218
H 0.605 -0.955 -2.638
C 2.614 -1.377 0.881
H -0.613 -0.406 0.772
H -2.607 2.884 0.976
O -1.540 -4.619 -1.347
H 0.623 0.461 2.346
H 0.612 -3.756 -0.190
H -0.906 4.632 -0.939
H 1.224 4.479 1.986
C 0.842 0.510 -0.504
C 0.182 -0.722 0.096
H 0.112 3.599 3.034
H -3.252 -3.779 -0.699
H -0.479 4.924 2.038
H 1.669 -2.726 -1.174
C 0.861 -2.728 -0.438
H -2.098 1.443 0.102
H 2.095 2.104 0.236
F -0.379 -2.605 -3.114
S 2.942 -0.088 2.112
H -2.648 -3.092 -2.200
H 1.715 1.793 2.650
Si -0.157 2.899 0.659
SMILES: C[Si](C)(C)[C@H]1CSC[C@@H]2C[C@](CCO)(C(F)F)[C@@H]2C1